Computed geometry and vibrations (gas phase, Å, at the energy minimum)

Nc1cc(C2CC2)oc1C1CC1, C10H13NO:

25
Nc1cc(C2CC2)oc1C1CC1
H -1.529 -2.160 2.110
C 3.118 -0.524 -1.744
C 0.615 -1.241 0.637
H -2.902 0.960 1.712
C -2.184 0.940 -0.392
H 3.250 -2.013 -0.110
C -3.156 1.282 0.713
O 0.230 0.630 -0.514
H -2.679 -1.375 1.228
C 3.587 -1.034 -0.413
N -1.776 -1.823 1.192
H -4.208 1.270 0.476
H 1.128 -2.064 1.102
H 4.582 -0.772 -0.087
H 2.906 1.059 -0.218
H 2.454 -1.156 -2.314
C 2.565 0.062 -0.466
C -0.795 -0.981 0.647
C 1.182 -0.235 -0.078
C -0.984 0.171 -0.050
H -2.779 3.073 -0.546
C -2.305 2.356 0.105
H -1.483 2.735 0.692
H -2.626 0.747 -1.362
H 3.790 0.089 -2.324

Vibrational wavenumbers, cm⁻¹: 38, 61, 101, 128, 142, 181, 241, 275, 305, 355, 359, 445, 525, 587, 620, 680, 685, 743, 770, 793, 803, 811, 836, 841, 898, 919, 930, 946, 995, 1052, 1055, 1058, 1080, 1082, 1089, 1095, 1130, 1134, 1182, 1199, 1203, 1210, 1218, 1230, 1261, 1280, 1404, 1421, 1472, 1472, 1480, 1513, 1515, 1628, 1652, 1706, 3141, 3145, 3150, 3155, 3156, 3166, 3235, 3238, 3250, 3251, 3253, 3537, 3633
Zero-point energy: 557 kJ/mol
Entropy at 298.15 K (vibrations below 60 cm^-1 counted as 60): 441.4 J/(mol K)
Rotational constants (GHz): 1.996, 0.554, 0.459

Nc1cc(Cc2ccccc2)c(S)o1, C11H11NOS:

25
Nc1cc(Cc2ccccc2)c(S)o1
H 1.972 -2.123 -0.111
H -0.401 -0.069 -3.923
H 0.246 -2.458 -4.016
H 2.112 -0.021 0.965
C 0.414 0.236 -1.965
H 0.560 4.067 1.885
C -1.675 0.522 2.386
H -2.982 -0.791 3.140
S -0.033 3.581 0.784
C 1.385 0.502 0.341
C -0.675 -0.186 1.798
C 0.114 -0.524 -3.089
C 0.156 0.783 1.142
O -1.551 1.843 2.147
N -2.720 0.177 3.222
C 1.085 -0.332 -0.881
C 0.478 -1.867 -3.142
H 0.126 1.279 -1.923
H -0.542 -1.254 1.815
C 1.447 -1.674 -0.944
C 1.145 -2.441 -2.067
H -3.517 0.784 3.118
H 1.832 1.452 0.044
H 1.433 -3.482 -2.101
C -0.408 1.998 1.376

Vibrational wavenumbers, cm⁻¹: 15, 21, 52, 159, 165, 177, 191, 219, 249, 287, 343, 369, 410, 469, 475, 498, 570, 608, 629, 638, 684, 710, 716, 753, 765, 815, 836, 858, 923, 936, 959, 987, 1004, 1006, 1019, 1050, 1067, 1098, 1104, 1147, 1171, 1182, 1198, 1221, 1229, 1327, 1339, 1352, 1367, 1463, 1484, 1489, 1532, 1600, 1633, 1639, 1653, 1680, 2652, 3043, 3094, 3168, 3168, 3185, 3194, 3206, 3256, 3560, 3666
Zero-point energy: 513 kJ/mol
Entropy at 298.15 K (vibrations below 60 cm^-1 counted as 60): 472.2 J/(mol K)
Rotational constants (GHz): 0.986, 0.370, 0.307

Nc1cc([N+](=O)[O-])c(N)o1, C4H5N3O3:

15
Nc1cc([N+](=O)[O-])c(N)o1
N -1.728 0.743 2.118
H 0.254 -1.586 -2.356
H 1.029 1.621 1.324
C -0.250 -0.684 -0.669
O -1.216 -0.541 0.259
H -2.045 -0.058 2.646
O 2.767 1.141 -0.831
H -1.368 -1.865 -1.852
H -1.398 1.465 2.738
C 0.432 0.887 0.817
N -0.419 -1.641 -1.607
C -0.784 0.420 1.160
C 0.773 0.179 -0.391
O 2.028 -0.401 -2.181
N 1.927 0.319 -1.176

Vibrational wavenumbers, cm⁻¹: 102, 138, 170, 200, 241, 296, 322, 380, 421, 430, 568, 596, 624, 652, 687, 731, 768, 779, 783, 862, 962, 1066, 1108, 1165, 1235, 1316, 1365, 1383, 1501, 1536, 1596, 1634, 1695, 1722, 3290, 3539, 3558, 3649, 3692
Zero-point energy: 280 kJ/mol
Entropy at 298.15 K (vibrations below 60 cm^-1 counted as 60): 384.9 J/(mol K)
Rotational constants (GHz): 2.550, 1.067, 0.754

Nc1oc(CO)cc1O, C5H7NO3:

16
Nc1oc(CO)cc1O
H -1.788 -1.072 -2.551
H 2.065 -0.233 2.117
H 1.991 2.190 0.695
O -0.233 -0.262 0.797
N -1.896 -1.804 -0.045
H 0.879 1.478 -1.749
H 0.903 1.812 2.036
H -2.642 -1.545 0.584
O -1.129 -0.375 -2.635
C -0.969 -0.786 -0.247
C 0.573 0.700 0.263
H -1.479 -2.668 0.270
C 0.375 0.809 -1.075
C -0.629 -0.154 -1.396
C 1.482 1.382 1.215
O 2.498 0.526 1.720

Vibrational wavenumbers, cm⁻¹: 58, 112, 212, 238, 258, 290, 305, 310, 413, 456, 509, 600, 656, 670, 721, 771, 812, 841, 957, 995, 1054, 1112, 1157, 1204, 1211, 1215, 1328, 1343, 1373, 1420, 1501, 1510, 1629, 1663, 1740, 3028, 3129, 3270, 3522, 3600, 3795, 3838
Zero-point energy: 328 kJ/mol
Entropy at 298.15 K (vibrations below 60 cm^-1 counted as 60): 384.9 J/(mol K)
Rotational constants (GHz): 3.319, 1.081, 0.862

O=Cc1cc(Cc2ccccc2)c([N+](=O)[O-])o1, C12H9NO4:

26
O=Cc1cc(Cc2ccccc2)c([N+](=O)[O-])o1
C -1.803 -1.278 -0.683
H -1.657 -1.257 -1.756
H -1.484 0.695 2.047
C -2.499 -2.455 1.299
C -1.506 -0.147 0.075
H -1.255 1.979 -0.054
C -0.932 1.087 -0.583
C 3.922 0.026 -1.774
C 1.487 1.599 0.225
C 1.357 0.308 -1.549
N 1.337 2.445 1.371
O 2.347 2.884 1.891
C -1.711 -0.182 1.454
O 0.186 2.661 1.740
H -2.367 -1.343 3.131
C -2.206 -1.330 2.062
C 0.564 1.032 -0.613
H 1.011 -0.284 -2.379
O 2.753 1.301 -0.107
H -1.289 1.150 -1.611
H -2.527 -3.296 -0.677
O 3.962 -0.679 -2.755
H 4.830 0.357 -1.247
C 2.661 0.502 -1.204
H -2.886 -3.347 1.772
C -2.297 -2.428 -0.076

Vibrational wavenumbers, cm⁻¹: 10, 38, 42, 73, 101, 137, 167, 179, 206, 233, 298, 345, 374, 383, 410, 469, 510, 553, 583, 628, 630, 666, 707, 720, 763, 764, 794, 829, 854, 861, 874, 929, 938, 991, 1001, 1004, 1008, 1019, 1050, 1087, 1116, 1162, 1174, 1201, 1210, 1226, 1260, 1282, 1332, 1342, 1362, 1381, 1400, 1452, 1487, 1491, 1533, 1551, 1594, 1634, 1647, 1654, 1751, 2987, 3066, 3144, 3167, 3182, 3190, 3199, 3209, 3264
Zero-point energy: 502 kJ/mol
Entropy at 298.15 K (vibrations below 60 cm^-1 counted as 60): 503.3 J/(mol K)
Rotational constants (GHz): 0.637, 0.334, 0.243

O=Cc1cc(F)oc1CO, C6H5FO3:

15
O=Cc1cc(F)oc1CO
C -1.520 0.363 1.032
F 0.968 -3.380 -0.201
H 2.183 -1.154 -1.565
H -1.979 -0.340 1.724
O -0.314 -1.690 0.492
H 1.575 1.581 -1.736
C 0.731 -2.095 -0.255
H -2.278 0.666 0.303
C -0.415 -0.343 0.316
C 1.331 -1.089 -0.914
H -0.709 2.094 1.141
O 0.143 2.404 -0.593
O -1.066 1.463 1.780
C 0.781 1.444 -0.987
C 0.569 0.077 -0.536

Vibrational wavenumbers, cm⁻¹: 68, 123, 160, 210, 232, 271, 314, 369, 454, 514, 614, 632, 645, 710, 773, 793, 797, 966, 1015, 1021, 1095, 1143, 1178, 1222, 1294, 1327, 1378, 1412, 1457, 1471, 1496, 1615, 1685, 1730, 2978, 3016, 3119, 3282, 3711
Zero-point energy: 277 kJ/mol
Entropy at 298.15 K (vibrations below 60 cm^-1 counted as 60): 386.3 J/(mol K)
Rotational constants (GHz): 2.513, 0.971, 0.722